# Vibrations of C=Cc1cscc1-c1ccccc1, C12H10S (calculated, gas phase, harmonic)

Frequencies (harmonic, cm-1): 49, 81, 93, 126, 180, 238, 286, 312, 338, 414, 449, 505, 546, 567, 623, 637, 646, 700, 712, 748, 765, 790, 814, 862, 885, 894, 929, 937, 982, 991, 1006, 1017, 1022, 1051, 1067, 1099, 1172, 1175, 1192, 1201, 1258, 1308, 1323, 1352, 1389, 1447, 1479, 1486, 1536, 1576, 1626, 1653, 1676, 3148, 3165, 3178, 3182, 3191, 3198, 3208, 3242, 3244, 3247
Zero-point energy: 474 kJ/mol
Entropy at 298.15 K (vibrations below 60 cm^-1 counted as 60): 436.1 J/(mol K)
Rotational constants (GHz): 1.236, 0.493, 0.370